Reaction enthalpies from bond strengths, calculated (isolated molecules, 298.15 K, bond dissociation enthalpies in kcal/mol, ±0.5 kcal/mol)

CC(C)(C)c1cccc(S)c1 + methane (C) -> Cc1cccc(S)c1 + isobutane (CC(C)C); broken C-C in CC(C)(C)c1cccc(S)c1 98.4, C-H in methane (C) 104.7; formed C-C in Cc1cccc(S)c1 103.2, C-H in isobutane (CC(C)C) 96.8; ΔH 203.1 - 200.0 = 3.1 kcal/mol